Weakest bonds (calculated, gas phase, 298.15 K, ±0.5 kcal/mol)

molecule: weakest bond; bond dissociation enthalpy (kcal/mol)
C=CCCOOC: O-O; 38.4
O=C(Cc1ccncc1)OO: O-O; 46.0
COOCc1ccc(F)cc1: O-O; 39.3
CC(=O)OOCCO: O-O; 38.9